## Electron affinities of radicals, computed (gas phase, 298.15 K, machine-learned potential, ±0.03 eV)

{"radical": "C=CCC([NH])CN(C)C", "anion": "C=CCC([NH-])CN(C)C", "electron_affinity_ev": 1.030}
{"radical": "[CH2]C(=O)OC(C)C#CC", "anion": "[CH2-]C(=O)OC(C)C#CC", "electron_affinity_ev": 1.846}
{"radical": "CC(=O)NC(CCl)C(=O)N[CH]C(=O)O", "anion": "CC(=O)NC(CCl)C(=O)N[CH-]C(=O)O", "electron_affinity_ev": 2.148}
{"radical": "[CH2]C(=O)NC(CCl)C(=O)NCC(=O)O", "anion": "[CH2-]C(=O)NC(CCl)C(=O)NCC(=O)O", "electron_affinity_ev": 2.815}
{"radical": "COC(=O)ONc1nc(C([NH])=O)ns1", "anion": "COC(=O)ONc1nc(C([NH-])=O)ns1", "electron_affinity_ev": 3.191}
{"radical": "COC(=O)O[N]c1nc(C(N)=O)ns1", "anion": "COC(=O)O[N-]c1nc(C(N)=O)ns1", "electron_affinity_ev": 3.237}
{"radical": "[CH2]S(=O)(=O)c1cnc(C(=O)O)nc1", "anion": "[CH2-]S(=O)(=O)c1cnc(C(=O)O)nc1", "electron_affinity_ev": 3.250}
{"radical": "CSC1=N[N]C(C(F)(F)F)=N1", "anion": "CSc1n[n-]c(C(F)(F)F)n1", "electron_affinity_ev": 3.714}
{"radical": "CC(=O)[N]C(CCl)C(=O)NCC(=O)O", "anion": "CC(=O)[N-]C(CCl)C(=O)NCC(=O)O", "electron_affinity_ev": 3.954}
{"radical": "CS(=O)(=O)c1cnc(C([O])=O)nc1", "anion": "CS(=O)(=O)c1cnc(C(=O)[O-])nc1", "electron_affinity_ev": 4.097}
{"radical": "CC(=O)NC(CCl)C(=O)[N]CC(=O)O", "anion": "CC(=O)NC(CCl)C(=O)[N-]CC(=O)O", "electron_affinity_ev": 4.130}
{"radical": "CC(=O)NC(CCl)C(=O)NCC([O])=O", "anion": "CC(=O)NC(CCl)C(=O)NCC(=O)[O-]", "electron_affinity_ev": 4.286}